Isomers (computed, gas phase, 298.15 K)

C11H8N2O2 (±0.03 eV):

| isomer | relative enthalpy (eV) |
| --- | --- |
| O=[N+]([O-])c1cccnc1-c1ccccc1 | 3.255 |
| COC(=O)c1ccc2c(C#N)c[nH]c2c1 | 0.049 |
| CC(=O)Oc1cc2cccc(C#N)c2[nH]1 | 0.120 |
| O=[N+]([O-])c1ncccc1-c1ccccc1 | 3.224 |
| O=[N+]([O-])c1ccc(-c2cccnc2)cc1 (3-(4-nitrophenyl)pyridine) | 3.041 |
| O=[N+]([O-])c1ccc(-c2ccccn2)cc1 (2-(4-nitrophenyl)pyridine) | 2.949 |
| CC#CN(C(=O)O)c1ccc(C#N)cc1 | 1.815 |
| COC(=O)c1cc2cccc(C#N)c2[nH]1 | 0.018 |
| O=C(O)c1cccnc1-c1ccncc1 | 0.113 |
| CC(=O)Oc1ccc2c(C#N)c[nH]c2c1 | 0.111 |
| CC(=O)Oc1cccc2cc(C#N)[nH]c12 | 0.260 |
| COC(=O)c1cccc2cc(C#N)[nH]c12 | 0.000 |

C13H18F2N2O2S (±0.013 eV):

| isomer | relative enthalpy (eV) |
| --- | --- |
| NS(=O)(=O)c1ccc(CCC[C@@]2(F)CCN[C@@H]2F)cc1 | 0.072 |
| NS(=O)(=O)c1ccc(CCC[C@@]2(F)CCN[C@H]2F)cc1 | 0.000 |

C6H8O2 (±0.008 eV):

| isomer | relative enthalpy (eV) |
| --- | --- |
| C=C/C=C(/C=O)CO | 0.000 |
| C=C/C=C(\C=O)CO | 0.078 |